**Computed electron affinities of radicals (gas phase, 298.15 K, ±2 kJ/mol)**

radical,anion,electron affinity (kJ/mol)
[CH2]C(=O)c1ccc(B(O)O)o1,[CH2-]C(=O)c1ccc(B(O)O)o1,219
CC(=O)c1ccc(B([O])O)o1,CC(=O)c1ccc(B([O-])O)o1,362